**Computed geometry of O=CCCOc1cnc2ccccc2c1, C12H11NO2 (isolated molecules, Å, at the energy minimum)**

26
C12H11NO2
O -3.0877 1.1184 -2.9314
C -3.7981 1.6139 -2.0935
C -3.2972 2.1534 -0.7773
C -1.8854 1.7265 -0.4648
O -1.9460 0.3604 -0.0842
C -0.7629 -0.2463 0.1801
C -0.8682 -1.6165 0.5491
N 0.1505 -2.3738 0.8525
C 1.3978 -1.8118 0.8096
C 2.5074 -2.6218 1.1363
C 3.7776 -2.1027 1.1042
C 3.9855 -0.7545 0.7433
C 2.9215 0.0508 0.4220
C 1.6029 -0.4599 0.4494
C 0.4734 0.3360 0.1279
H -4.8823 1.7221 -2.2703
H -3.3607 3.2440 -0.8326
H -3.9763 1.8428 0.0184
H -1.2519 1.8375 -1.3472
H -1.4698 2.3181 0.3545
H -1.8568 -2.0594 0.5792
H 2.3188 -3.6508 1.4065
H 4.6242 -2.7261 1.3535
H 4.9897 -0.3557 0.7194
H 3.0776 1.0851 0.1443
H 0.6164 1.3702 -0.1490

Rotational constants (GHz): 1.739, 0.276, 0.255